Isomers of C4H9NOS, calculated (gas phase, 298.15 K, from a machine-learned potential, ±0.3 kcal/mol)

isomer: enthalpy above the lowest of these (kcal/mol)
C/N=C/C[S@](C)=O: 41.3
CSCNCC=O: 25.9
NC[C@H](C=O)CS: 19.3
NC[C@H](S)CC=O: 18.8
CC(=O)CNCS: 17.0
CSCN(C)C=O: 10.6
CCN(C=O)CS: 8.1
CNC(=O)[C@H](C)S: 0.0